## Isomers of C6H9NO, computed (isolated molecules, 298.15 K, machine-learned potential, ±1.5 kJ/mol)

isomer: ΔH relative to the lowest isomer listed (kJ/mol)
CC#CCOC(C)=N: 10
C#CCCC(=O)CN: 8
CC#CC(=O)CCN: 0